Computed bond strengths (isolated molecules, 298.15 K, some bonds left out, from a machine-learned potential, ±0.5 kcal/mol)

O=C(CCc1ccccc1)Cc1ccccc1

bond: radicals formed; bond dissociation enthalpy (kcal/mol)
C-H: O=C(CCc1ccccc1)Cc1[c]cccc1 + hydrogen atom, [H]; 113.5
C-H: O=C(CCc1[c]cccc1)Cc1ccccc1 + hydrogen atom, [H]; 113.4
C-H: O=C(CCc1ccccc1)Cc1cc[c]cc1 + hydrogen atom, [H]; 112.9
C-H: O=C(CCc1ccccc1)Cc1c[c]ccc1 + hydrogen atom, [H]; 112.8
C-H: O=C(CCc1cc[c]cc1)Cc1ccccc1 + hydrogen atom, [H]; 112.7
C-H: O=C(CCc1c[c]ccc1)Cc1ccccc1 + hydrogen atom, [H]; 112.4
C-C: [CH2]CC(=O)Cc1ccccc1 + phenyl radical, [c]1ccccc1; 104.9
C-C: [CH2]C(=O)CCc1ccccc1 + phenyl radical, [c]1ccccc1; 99.0
C-H: O=C([CH]Cc1ccccc1)Cc1ccccc1 + hydrogen atom, [H]; 93.3
C-H: O=C(C[CH]c1ccccc1)Cc1ccccc1 + hydrogen atom, [H]; 89.6
C-C: O=[C]Cc1ccccc1 + [CH2]Cc1ccccc1; 87.3
C-H: O=C([CH]c1ccccc1)CCc1ccccc1 + hydrogen atom, [H]; 85.6
C-C: [CH2]C(=O)Cc1ccccc1 + benzyl radical, [CH2]c1ccccc1; 74.4
C-C: O=[C]CCc1ccccc1 + benzyl radical, [CH2]c1ccccc1; 73.7

O=C(CCl)CC1CC1

C-H: O=C(CCl)CC1[CH]C1 + hydrogen atom, [H]; 108.9
C-H: O=C(CCl)C[C]1CC1 + hydrogen atom, [H]; 106.4
C-C: [CH2]C(=O)CCl + [CH]1CC1; 92.1
C-H: O=C([CH]Cl)CC1CC1 + hydrogen atom, [H]; 90.7
C-H: O=C([CH]C1CC1)CCl + hydrogen atom, [H]; 86.8
C-C: O=[C]CCl + [CH2]C1CC1; 81.0
C-C: O=[C]CC1CC1 + [CH2]Cl; 79.6
C-Cl: [CH2]C(=O)CC1CC1 + chlorine atom, [Cl]; 76.3

O=C(CCl)COO

C-H: O=C([CH]Cl)COO + hydrogen atom, [H]; 89.3
O-H: [O]OCC(=O)CCl + hydrogen atom, [H]; 88.8
C-C: O=[C]COO + [CH2]Cl; 80.1
C-Cl: [CH2]C(=O)COO + chlorine atom, [Cl]; 75.3
C-O: [CH2]C(=O)CCl + [O]O; 62.8
O-O: [O]CC(=O)CCl + hydroxyl radical, [OH]; 45.4

O=C(CCl)C[N+](=O)[O-]

C-H: O=C([CH][N+](=O)[O-])CCl + hydrogen atom, [H]; 95.9
C-H: O=C([CH]Cl)C[N+](=O)[O-] + hydrogen atom, [H]; 89.7
C-C: O=[C]C[N+](=O)[O-] + [CH2]Cl; 80.8
C-C: O=[C]CCl + [CH2][N+](=O)[O-]; 79.4
C-Cl: [CH2]C(=O)C[N+](=O)[O-] + chlorine atom, [Cl]; 74.5
C-N: [CH2]C(=O)CCl + O=[N+][O-]; 49.9